**Proton affinities of CCCOC(=O)C(O)Cc1ccccc1 (computed, isolated molecules, 298.15 K, from a machine-learned potential, ±3 kJ/mol)**

{"ion_formed": "CCCOC(=[OH+])C(O)Cc1ccccc1", "atom": "O", "proton_affinity_kj_per_mol": 868}
{"ion_formed": "CCCOC(=O)C([OH2+])Cc1ccccc1", "atom": "O", "proton_affinity_kj_per_mol": 843}
{"ion_formed": "CCC[OH+]C(=O)C(O)Cc1ccccc1", "atom": "O", "proton_affinity_kj_per_mol": 799}